Tautomers, computed (isolated molecules, 298.15 K, ±2 kJ/mol):

tautomer A: tautomer B | ΔH (A to B) (kJ/mol) | ΔG (A to B) (kJ/mol) | B at equilibrium (%)
- O=[N+]([O-])CNS(=O)(=O)c1cccc(O)c1: O=C1C=CC=C(S(=O)(=O)NC[N+](=O)[O-])C1 | 72.9 | 70.9 | <1
- O=[N+]([O-])CNS(=O)(=O)c1cccc(O)c1: O=C1C=CC=C(S(=O)(=O)NC=[N+]([O-])O)C1 | 124.8 | 120.6 | <1
- O=[N+]([O-])CNS(=O)(=O)c1cccc(O)c1: O=S(=O)(NC=[N+]([O-])O)c1cccc(O)c1 | 49.9 | 48.2 | <1
- CS(=O)(=O)C(C=O)NC(=O)c1ccccc1: CS(=O)(=O)C(C=O)N=C(O)c1ccccc1 | 53.1 | 53.9 | <1
- CS(=O)(=O)C(C=O)NC(=O)c1ccccc1: CS(=O)(=O)C(=CO)N=C(O)c1ccccc1 | 42.3 | 45.5 | <1
- CS(=O)(=O)C(C=O)NC(=O)c1ccccc1: CS(=O)(=O)C(=CO)NC(=O)c1ccccc1 | 0.8 | 3.9 | 17
- C#Cc1ccc2nc(N)[nH]c2c1: C#Cc1ccc2[nH]c(N)nc2c1 | 1.0 | 1.0 | 40
- C#Cc1ccc2nc(N)[nH]c2c1: C#Cc1ccc2[nH]c(=N)[nH]c2c1 | 27.6 | 25.8 | <1
- CC(C)CNC(=O)CCN: CC(C)CN=C(O)CCN | 51.1 | 53.0 | <1
- CC(C)CNC(=O)CCN: CC(C)CNC(O)=CCN | 90.8 | 91.7 | <1
- C=CCOC=CC(C)=O: C=CCOC=CC(=C)O | 50.2 | 53.0 | <1
- CC(=O)Oc1ncc(N)cn1: C=C(O)Oc1ncc(N)cn1 | 98.2 | 102.5 | <1
- C#CCCC(=O)C=CC(F)F: C#CCC=C(O)C=CC(F)F | 27.9 | 31.6 | <1
- CSN1CCC(C(=O)O)CC1=O: CSN1CCC(=C(O)O)CC1=O | 102.7 | 100.2 | <1
- CSN1CCC(C(=O)O)CC1=O: CSN1CCC(C(=O)O)C=C1O | 70.4 | 72.4 | <1
- CSN1CCC(C(=O)O)CC1=O: CSN1CCC(=C(O)O)C=C1O | 159.2 | 159.1 | <1